Isomers (computed, gas phase, 298.15 K)

C7H12O3S (±0.9 kJ/mol):

isomer                             enthalpy above the lowest of these (kJ/mol)
C[S@@](=O)[C@H]1CC[C@H]1CC(=O)O    0
C[S@@](=O)[C@@H]1CC[C@@H]1CC(=O)O  2
C[S@@](=O)[C@@H]1CC[C@H]1CC(=O)O   1
C[S@@](=O)[C@H]1CC[C@@H]1CC(=O)O   4

C8H11F (±0.8 kJ/mol):

isomer               enthalpy above the lowest of these (kJ/mol)
C=C(C)/C=C(\F)C1CC1  0
C=C(C)/C=C(/F)C1CC1  4

C12H25NO (±1 kJ/mol):

isomer                       enthalpy above the lowest of these (kJ/mol)
CCO[C@@H]1CCCCC[C@]1(CC)CN   0
CCO[C@@H]1CCCCC[C@@]1(CC)CN  1

C9H12N2O2 (±2 kJ/mol):

isomer                  enthalpy above the lowest of these (kJ/mol)
Oc1ccnnc1C[C@@H]1CCOC1  92
NCOc1cccc(C(=O)CN)c1    0
CO[C@@H]1Cc2cccnc2OCN1  36

C18H29NSSi (±1.3 kJ/mol):

isomer                                          enthalpy above the lowest of these (kJ/mol)
CC[C@@H]1CCCC[C@@](C#Cc2ccns2)([Si](C)(C)C)CC1  0
CC[C@@H]1CCCC[C@](C#Cc2ccns2)([Si](C)(C)C)CC1   0

C4H7FO2 (±0.7 kJ/mol):

isomer      enthalpy above the lowest of these (kJ/mol)
CO/C=C/OCF  0
CO/C=C\OCF  4

C6H9NO2 (±0.8 kJ/mol):

isomer                 enthalpy above the lowest of these (kJ/mol)
C=C[C@@H](C=O)N/C=C/O  14
C=C[C@@H](C=O)N/C=C\O  0

C4H9NO2S (±0.8 kJ/mol):

isomer                      enthalpy above the lowest of these (kJ/mol)
C[S@@](=O)[N@@]1C[C@@H]1CO  1
C[S@@](=O)[N@@]1C[C@H]1CO   9
C[S@@](=O)[N@]1C[C@@H]1CO   1
C[S@@](=O)[N@]1C[C@H]1CO    0